Proton affinities, computed (isolated molecules, 298.15 K, machine-learned potential, ±0.5 kcal/mol)

**C#CCC=CC(C=O)CCl**

ion formed,atom,proton affinity (kcal/mol)
C#CCC=CC(C=[OH+])CCl,O,191.2

**O=C(O)c1cccc(C(=O)NCC2CC2)c1**

ion formed,atom,proton affinity (kcal/mol)
O=C(O)c1cccc(C(=[OH+])NCC2CC2)c1,O,217.8
O=C(NCC1CC1)c1cccc(C(O)=[OH+])c1,O,198.6

**CP(C)c1cc(NCCO)co1**

ion formed,atom,proton affinity (kcal/mol)
C[PH+](C)c1cc(NCCO)co1,P,229.3
CP(C)c1cc([NH2+]CCO)co1,N,222.8

**COC(=O)CC(=O)C=CCC(N)=O**

ion formed,atom,proton affinity (kcal/mol)
COC(=O)CC(=O)C=CCC(N)=[OH+],O,223.8
COC(=[OH+])CC(=O)C=CCC(N)=O,O,218.9

**CC(C)(C)C1COC(CN)C1**

ion formed,atom,proton affinity (kcal/mol)
CC(C)(C)C1COC(C[NH3+])C1,N,226.6

**CCC1CCC(=O)C(CN)C1**

ion formed,atom,proton affinity (kcal/mol)
CCC1CCC(=O)C(C[NH3+])C1,N,228.9

**C#CCC(O)=CC#CC**

ion formed,atom,proton affinity (kcal/mol)
C#CCC([OH2+])=CC#CC,O,185.1